Geometry, calculated (gas phase, Å, at the energy minimum):

COCN1C=CCC1, C6H11NO:

19
C6H11NO
H -1.9029 -0.8249 0.4237
C 0.9512 -0.9851 0.8353
H 2.2543 -0.3580 -1.6943
H 2.6109 -2.2378 0.2912
N 0.0654 -0.1157 0.1805
H 1.5315 -1.8960 -2.1583
O -1.9111 1.1591 0.2676
C -1.3144 2.3484 0.7486
H -0.2810 2.4369 0.4132
H -1.9011 3.1744 0.3589
C 0.1277 -0.4866 -1.2414
H 0.9201 -1.0478 1.9126
C -1.2605 0.0098 0.7279
H -0.6495 -1.2354 -1.4467
H -0.0465 0.3763 -1.8780
H -1.1711 0.0225 1.8202
H -1.3352 2.3744 1.8425
C 1.5191 -1.1130 -1.4024
C 1.7931 -1.6014 -0.0012

Rotational constants (GHz): 4.995, 1.249, 1.150

FC(F)(F)ON1C=CCC1, C5H6F3NO:

16
C5H6F3NO
C 0.6909 -1.2107 -1.5071
F -1.1529 2.1228 1.6179
F -2.7049 1.3804 0.3385
H 2.6719 -1.0414 -0.5959
C 1.8052 -0.4359 -0.8523
F -2.6419 0.7788 2.4048
H 2.1414 0.3740 -1.5027
N -0.3107 0.2214 -0.0492
C -1.9012 1.0572 1.3455
H 0.8135 -1.8940 -2.3307
O -1.1586 -0.0474 1.0902
H -1.4794 -1.1075 -1.2707
H 1.1509 -0.5926 1.2095
C -0.4774 -0.8196 -1.0007
H 1.4566 1.0919 0.7164
C 1.0966 0.1225 0.3865

Rotational constants (GHz): 3.287, 0.816, 0.751

FC(F)N1C=CCC1, C5H7F2N:

15
C5H7F2N
H 1.2907 1.6686 1.6435
F 0.8992 2.3403 -0.1885
H -0.5948 -2.3150 -0.5693
H -1.4076 -1.2720 -1.7320
H 1.3110 -0.9705 -1.1657
H -0.9136 0.6863 1.9433
H 0.2728 0.4014 -1.6083
N 0.5566 0.1469 0.4661
C 0.4205 -0.4122 -0.8947
C -1.5783 -0.6441 0.3561
H -2.5899 -0.8662 0.6494
F 2.5962 1.0690 0.2501
C -0.7353 0.1359 1.0325
C -0.8456 -1.2770 -0.8004
C 1.3182 1.3087 0.6177

Rotational constants (GHz): 4.358, 1.466, 1.331

N#CCN1C=CCC1, C6H8N2:

16
C6H8N2
C 1.7795 1.5811 0.0000
H -1.1047 -1.5970 -2.1455
C 0.3841 1.7538 0.4682
H 0.4102 1.9909 1.5307
H 1.0967 -0.7257 0.8411
C -0.8191 -1.0974 -1.2356
C 0.0058 -0.6418 0.9221
H -0.2740 -0.6331 1.9733
H -1.6314 -2.0259 0.5255
N -0.4450 0.5923 0.2558
C -0.6933 0.2220 -1.0828
N 2.8577 1.3976 -0.3752
H -0.8161 0.9966 -1.8246
H -0.0467 -2.6614 0.0872
H -0.0477 2.6085 -0.0499
C -0.6560 -1.7606 0.1098

Rotational constants (GHz): 4.140, 1.443, 1.439

NC(=O)N1C=CCC1, C5H8N2O:

16
C5H8N2O
H -3.0482 -0.5379 -0.3859
H -1.1117 -2.0491 0.6111
H 2.5070 0.5417 0.0638
H 0.7727 1.1934 -1.1029
H -1.4258 1.0127 -1.9434
C 0.0508 0.9324 -0.3300
C 1.2968 -0.9713 0.7655
O 1.2873 -2.0579 1.3126
H -1.9094 1.8890 -0.5002
H 0.1964 1.5974 0.5237
H 3.2332 -0.6022 1.0857
C -1.3996 0.9940 -0.8523
N 2.3928 -0.1334 0.7979
N 0.2131 -0.4622 0.0956
C -2.0051 -0.2811 -0.3204
C -1.0502 -1.0655 0.1792

Rotational constants (GHz): 4.616, 1.625, 1.224

O=C(O)CN1C=CCC1, C6H9NO2:

18
C6H9NO2
C 1.3420 -0.4659 -0.5949
O -1.5832 -1.3413 1.8341
H -1.7124 0.5085 -0.4715
H -0.2650 1.2986 -2.7002
H 0.4465 1.1784 1.6976
O -1.1341 0.1144 3.4621
H 1.9406 -0.2395 -2.6427
H -0.8146 -0.3687 -2.5525
N 0.1624 -0.2704 0.1610
C -0.2011 0.4050 -2.0834
H -0.3940 1.6923 -0.3515
H 1.1934 -0.4002 1.9639
H 2.1916 -0.9299 -0.1182
H -1.1710 -1.5039 0.9665
C -0.8735 -0.3496 2.3891
C 1.2053 -0.0965 -1.8694
C 0.3168 0.1020 1.5527
C -0.6497 0.6665 -0.6428

Rotational constants (GHz): 4.350, 0.933, 0.886